## Deprotonation enthalpies (calculated, isolated molecules, 298.15 K, ±0.6 kcal/mol)

### N#CCCCc1ccc([N+](=O)[O-])cc1

{"ion_formed": "N#C[CH-]CCc1ccc([N+](=O)[O-])cc1", "atom": "C", "deprotonation_enthalpy_kcal_per_mol": 362.8}

### O=C(O)CC(=O)c1ccc(F)cc1

{"ion_formed": "O=C(O)[CH-]C(=O)c1ccc(F)cc1", "atom": "C", "deprotonation_enthalpy_kcal_per_mol": 324.7}
{"ion_formed": "O=C([O-])CC(=O)c1ccc(F)cc1", "atom": "O", "deprotonation_enthalpy_kcal_per_mol": 332.5}